Computed acidities of CSc1ncccc1CO (gas phase, 298.15 K, machine-learned potential, ±0.02 eV)

ion formed       atom  deprotonation enthalpy (eV)
CSc1ncccc1C[O-]  O     15.802